# Computed bond lengths and angles (gas phase, atoms numbered as in the SMILES, hydrogens last)

## CC(C)(C)/C=C\Cc1ccccc1

| bond | length (Å) |
| --- | --- |
| C1-C2 | 1.530 |
| C2-C3 | 1.532 |
| C2-C4 | 1.532 |
| C2-C5 | 1.519 |
| C5=C6 | 1.337 |
| C6-C7 | 1.500 |
| C7-C8 | 1.513 |
| C8:C9 | 1.395 |
| C9:C10 | 1.390 |
| C10:C11 | 1.391 |
| C11:C12 | 1.390 |
| C12:C13 | 1.391 |
| C13:C8 | 1.394 |

| angle | value (degrees) |
| --- | --- |
| C1-C2-C3 | 108.1 |
| C1-C2-C4 | 108.0 |
| C1-C2-C5 | 107.9 |
| C3-C2-C4 | 110.2 |
| C3-C2-C5 | 111.2 |
| C4-C2-C5 | 111.3 |
| C2-C5-C6 | 129.5 |
| C5-C6-C7 | 128.8 |
| C6-C7-C8 | 112.8 |
| C7-C8-C9 | 120.9 |
| C7-C8-C13 | 120.5 |
| C9-C8-C13 | 118.6 |
| C8-C9-C10 | 120.7 |
| C9-C10-C11 | 120.2 |

## N[C@H]1CC[C@H]2[C@H](C(=O)N[C@@H]3Cc4cn[nH]c4C3)CNC[C@@H]2S1

| bond | length (Å) |
| --- | --- |
| N1-C2 | 1.459 |
| C2-C3 | 1.524 |
| C3-C4 | 1.524 |
| C4-C5 | 1.526 |
| C5-C6 | 1.535 |
| C6-C7 | 1.514 |
| C7=O8 | 1.222 |
| C7-N9 | 1.359 |
| N9-C10 | 1.444 |
| C10-C11 | 1.549 |
| C11-C12 | 1.498 |
| C12:C13 | 1.408 |
| C13:N14 | 1.333 |
| N14:N15 | 1.354 |
| N15:C16 | 1.346 |
| C16-C17 | 1.490 |
| C6-C18 | 1.537 |
| C18-N19 | 1.453 |
| N19-C20 | 1.455 |
| C20-C21 | 1.528 |
| C21-S22 | 1.813 |
| S22-C2 | 1.810 |
| C21-C5 | 1.526 |
| C17-C10 | 1.558 |
| C16:C12 | 1.369 |

| angle | value (degrees) |
| --- | --- |
| N1-C2-C3 | 110.0 |
| N1-C2-S22 | 110.0 |
| C3-C2-S22 | 111.6 |
| C2-C3-C4 | 113.5 |
| C3-C4-C5 | 113.2 |
| C4-C5-C6 | 111.2 |
| C4-C5-C21 | 111.7 |
| C6-C5-C21 | 109.1 |
| C5-C6-C7 | 110.1 |
| C5-C6-C18 | 110.5 |
| C7-C6-C18 | 109.0 |
| C6-C7-O8 | 122.0 |
| C6-C7-N9 | 116.2 |
| O8-C7-N9 | 121.8 |

## N[C@H]1CC[C@H]2[C@@H](CNC[C@H]2C(=O)N[C@@H]2Cc3cn[nH]c3C2)S1

| bond | length (Å) |
| --- | --- |
| N1-C2 | 1.444 |
| C2-C3 | 1.517 |
| C3-C4 | 1.524 |
| C4-C5 | 1.526 |
| C5-C6 | 1.527 |
| C6-C7 | 1.529 |
| C7-N8 | 1.455 |
| N8-C9 | 1.452 |
| C9-C10 | 1.541 |
| C10-C11 | 1.514 |
| C11=O12 | 1.226 |
| C11-N13 | 1.356 |
| N13-C14 | 1.445 |
| C14-C15 | 1.549 |
| C15-C16 | 1.498 |
| C16:C17 | 1.408 |
| C17:N18 | 1.333 |
| N18:N19 | 1.354 |
| N19:C20 | 1.346 |
| C20-C21 | 1.490 |
| C6-S22 | 1.814 |
| S22-C2 | 1.834 |
| C10-C5 | 1.542 |
| C21-C14 | 1.557 |
| C20:C16 | 1.369 |

| angle | value (degrees) |
| --- | --- |
| N1-C2-C3 | 110.2 |
| N1-C2-S22 | 110.8 |
| C3-C2-S22 | 110.7 |
| C2-C3-C4 | 113.2 |
| C3-C4-C5 | 113.7 |
| C4-C5-C6 | 112.0 |
| C4-C5-C10 | 111.8 |
| C6-C5-C10 | 111.1 |
| C5-C6-C7 | 110.9 |
| C5-C6-S22 | 110.9 |
| C7-C6-S22 | 108.3 |
| C6-C7-N8 | 113.0 |
| C7-N8-C9 | 111.3 |
| N8-C9-C10 | 114.4 |